Distorted molecules, computed positions (Å), relaxed positions (Å), forces (kcal/mol/Å, ±0.2) and work on the way back, half of force times distance (kcal/mol). Atoms in the order of the SMILES, hydrogens last

## C#CCC(=N)OCC1CC1

21
positions, relaxed positions, forces, work
C 0.289 -4.761 1.008 0.289 -4.761 1.008 -0.2 2.1 -1.4 0.0
C 0.219 -3.757 0.344 0.219 -3.757 0.344 0.2 -1.3 0.9 0.0
C 0.142 -2.522 -0.424 0.142 -2.522 -0.424 0.3 -0.4 -0.5 0.0
C 0.316 -1.281 0.424 0.316 -1.281 0.424 -0.2 -2.2 3.3 0.0
N 0.506 -1.197 1.673 0.506 -1.197 1.673 -0.8 0.0 -1.2 0.0
O 0.232 -0.198 -0.364 0.232 -0.198 -0.364 5.1 10.2 5.7 0.0
C 0.375 1.065 0.304 0.375 1.065 0.304 73.9 -2.0 30.0 0.0
C 0.233 2.142 -0.717 0.233 2.142 -0.717 8.1 -1.1 2.5 0.0
C -1.145 2.562 -1.133 -1.145 2.562 -1.133 -1.5 0.2 1.0 0.0
C -0.314 3.466 -0.265 -0.314 3.466 -0.265 -0.4 -0.9 -0.2 0.0
H 0.348 -5.652 1.580 0.348 -5.652 1.580 0.0 -0.7 0.4 0.0
H -0.819 -2.451 -0.934 -0.819 -2.451 -0.934 -0.2 0.0 -0.1 0.0
H 0.906 -2.511 -1.203 0.906 -2.511 -1.203 0.1 0.0 0.0 0.0
H 0.532 -2.129 2.076 0.532 -2.129 2.076 0.2 -0.7 0.0 0.0
H 1.636 1.098 0.950 1.345 1.090 0.802 -90.7 -1.9 -45.2 16.5
H -0.394 1.148 1.073 -0.394 1.148 1.073 6.5 -0.9 4.4 0.0
H 1.002 2.166 -1.477 1.002 2.166 -1.477 -0.7 0.0 0.3 0.0
H -1.298 2.849 -2.162 -1.298 2.849 -2.162 0.2 -0.6 -0.2 0.0
H -1.976 2.048 -0.673 -1.976 2.048 -0.673 -0.5 0.1 0.2 0.0
H 0.097 4.359 -0.707 0.097 4.359 -0.707 0.2 0.2 0.0 0.0
H -0.595 3.559 0.774 -0.595 3.559 0.774 0.2 -0.1 0.0 0.0

Sum of the work: 16.5 kcal/mol. Energy above the relaxed shape: 22.6 kcal/mol

## CC#CC(=O)C(=O)S(C)(=O)=O

17
positions, relaxed positions, forces, work
C 0.423 -0.865 -3.243 0.429 -0.855 -3.254 6.8 16.6 -45.8 0.4
C 1.070 -0.522 -2.032 1.051 -0.511 -1.987 46.7 35.3 126.1 2.6
C 1.562 -0.211 -0.910 1.555 -0.222 -0.927 -52.1 -26.9 -96.4 1.1
C 1.935 0.108 0.434 1.962 0.109 0.402 -18.8 -12.0 -26.1 0.2
O 3.061 0.284 0.756 3.091 0.320 0.772 46.5 10.5 21.8 1.1
C 0.849 0.181 1.513 0.829 0.187 1.463 -33.0 0.8 -86.9 2.5
O 1.085 0.211 2.640 1.052 0.180 2.636 13.7 1.1 83.2 -0.4
S -0.912 0.327 0.856 -0.908 0.339 0.871 5.5 -88.8 73.4 0.0
C -1.764 0.645 2.388 -1.762 0.629 2.385 21.3 -23.7 11.7 0.2
O -1.316 -0.959 0.345 -1.319 -0.928 0.343 2.5 13.6 3.3 0.2
O -0.965 1.471 0.092 -0.966 1.522 0.065 -3.9 80.6 -61.5 2.9
H 0.600 -0.048 -3.999 0.618 -0.073 -3.987 -1.4 -19.6 14.1 0.3
H -0.645 -0.943 -3.133 -0.645 -0.964 -3.121 -7.9 -5.4 5.2 0.1
H 0.857 -1.787 -3.625 0.837 -1.790 -3.633 -4.9 -0.5 -4.1 0.1
H -1.373 1.557 2.839 -1.389 1.541 2.839 -2.1 -3.8 -2.0 0.0
H -1.638 -0.237 3.057 -1.632 -0.225 3.042 -0.4 17.4 -11.0 0.2
H -2.790 0.734 2.119 -2.804 0.740 2.093 -18.6 4.6 -5.0 0.2

Sum of the work: 11.6 kcal/mol. Energy above the relaxed shape: 11.6 kcal/mol

## Fc1cccc(CCl)c1

15
positions, relaxed positions, forces, work
F 0.613 2.977 0.285 0.628 3.017 0.310 4.7 42.1 8.6 1.0
C 0.554 1.707 0.026 0.565 1.711 0.008 16.8 -38.8 -21.7 0.2
C 1.528 1.134 -0.809 1.544 1.167 -0.803 15.9 0.4 4.8 0.1
C 1.516 -0.210 -1.096 1.465 -0.187 -1.110 -42.3 6.1 17.6 1.0
C 0.366 -0.961 -0.568 0.427 -0.963 -0.611 161.1 -29.3 -111.7 7.3
C -0.516 -0.448 0.165 -0.549 -0.393 0.203 -111.6 95.6 112.5 6.6
C -1.653 -1.251 0.747 -1.660 -1.228 0.751 -6.5 8.7 -11.9 0.1
Cl -1.164 -2.013 2.282 -1.196 -1.978 2.316 -1.0 -0.6 4.2 0.1
C -0.411 0.943 0.543 -0.479 0.962 0.518 -58.4 -16.4 19.6 1.6
H 2.338 1.778 -1.085 2.338 1.794 -1.179 7.0 3.6 -9.9 0.5
H 2.292 -0.638 -1.727 2.218 -0.634 -1.742 -7.8 -3.2 6.2 0.2
H 0.386 -1.968 -0.805 0.375 -2.017 -0.849 -7.1 -44.8 -9.4 1.3
H -1.885 -2.065 0.051 -1.910 -2.048 0.085 -5.0 4.6 7.1 0.2
H -2.548 -0.617 0.951 -2.547 -0.637 0.951 17.1 -14.5 -4.6 0.2
H -1.194 1.425 1.174 -1.217 1.434 1.152 17.2 -13.5 -11.3 -0.1

Sum of the work: 20.4 kcal/mol. Energy above the relaxed shape: 19.0 kcal/mol